# Bonds broken and formed (computed, isolated molecules, 298.15 K, bond dissociation enthalpies in kJ/mol, from a machine-learned potential, ±2 kJ/mol)

CS(=O)(=O)C1CCC1S + Cl (hydrogen chloride) → CS(=O)(=O)C1CC(Cl)C1S + [H][H] (hydrogen)
Broken: C-H in CS(=O)(=O)C1CCC1S 424.6, Cl-H in Cl (hydrogen chloride) 431.1
Formed: C-Cl in CS(=O)(=O)C1CC(Cl)C1S 361.9, H-H in [H][H] (hydrogen) 435.4
ΔH = 855.7 - 797.3 = 58.4 kJ/mol